Calculated conformers (isolated molecules, atoms numbered as in the SMILES, hydrogens last, from a machine-learned potential, ±0.1 kcal/mol)

**CC(=O)[SiH2]CS**

conformer  shape                                                      ΔE (kcal/mol)
1          C1-C2-Si4-C5 164°; C2-Si4-C5-S6 -59°; Si4-C5-S6-H14 65°    0.00
2          C1-C2-Si4-C5 -125°; C2-Si4-C5-S6 65°; Si4-C5-S6-H14 60°    0.67
3          C1-C2-Si4-C5 169°; C2-Si4-C5-S6 176°; Si4-C5-S6-H14 -53°   1.18
4          C1-C2-Si4-C5 -32°; C2-Si4-C5-S6 -60°; Si4-C5-S6-H14 -45°   1.31
5          C1-C2-Si4-C5 180°; C2-Si4-C5-S6 180°; Si4-C5-S6-H14 -179°  1.74

**CC(=O)[SiH2]C[Si](C)(C)C**

conformer  shape                                                         ΔE (kcal/mol)
1          C1-C2-Si4-C5 163°; C2-Si4-C5-Si6 -81°; Si4-C5-Si6-C7 43°      0.00
2          C1-C2-Si4-C5 -160°; C2-Si4-C5-Si6 80°; Si4-C5-Si6-C7 -43°     0.00
3          C1-C2-Si4-C5 179°; C2-Si4-C5-Si6 180°; Si4-C5-Si6-C7 60°      0.74
4          C1-C2-Si4-C5 -164°; C2-Si4-C5-Si6 -158°; Si4-C5-Si6-C7 -170°  0.74
5          C1-C2-Si4-C5 79°; C2-Si4-C5-Si6 50°; Si4-C5-Si6-C7 44°        1.09

**CC(=O)[SiH2]Cc1ccc(C#N)cc1**

conformer  shape                                                   ΔE (kcal/mol)
1          C1-C2-Si4-C5 -152°; C2-Si4-C5-C6 67°; Si4-C5-C6-C7 87°  0.00
2          C1-C2-Si4-C5 149°; C2-Si4-C5-C6 -66°; Si4-C5-C6-C7 91°  0.01
3          C1-C2-Si4-C5 142°; C2-Si4-C5-C6 -64°; Si4-C5-C6-C7 91°  0.04
4          C1-C2-Si4-C5 180°; C2-Si4-C5-C6 180°; Si4-C5-C6-C7 90°  1.13

**CC(=O)[SiH2]Cc1ccc(F)cc1**

conformer  shape                                                    ΔE (kcal/mol)
1          C1-C2-Si4-C5 -151°; C2-Si4-C5-C6 69°; Si4-C5-C6-C7 -87°  0.00
2          C1-C2-Si4-C5 -128°; C2-Si4-C5-C6 60°; Si4-C5-C6-C7 87°   0.03
3          C1-C2-Si4-C5 -123°; C2-Si4-C5-C6 61°; Si4-C5-C6-C7 87°   0.03
4          C1-C2-Si4-C5 -180°; C2-Si4-C5-C6 180°; Si4-C5-C6-C7 89°  1.08
5          C1-C2-Si4-C5 169°; C2-Si4-C5-C6 172°; Si4-C5-C6-C7 85°   1.15

**CC(=O)[SiH2]Cc1ccc(N)cc1**

conformer  shape                                                                          ΔE (kcal/mol)
1          C1-C2-Si4-C5 114°; C2-Si4-C5-C6 -58°; Si4-C5-C6-C7 91°; C8-C9-N10-H22 27°      0.00
2          C1-C2-Si4-C5 141°; C2-Si4-C5-C6 -67°; Si4-C5-C6-C7 88°; C8-C9-N10-H22 155°     0.16
3          C1-C2-Si4-C5 141°; C2-Si4-C5-C6 -65°; Si4-C5-C6-C7 91°; C8-C9-N10-H22 -27°     0.24
4          C1-C2-Si4-C5 180°; C2-Si4-C5-C6 180°; Si4-C5-C6-C7 89°; C8-C9-N10-H22 156°     1.24
5          C1-C2-Si4-C5 -164°; C2-Si4-C5-C6 -175°; Si4-C5-C6-C7 -85°; C8-C9-N10-H22 157°  1.32

**CC(=O)[SiH2]Cc1cccs1**

conformer  shape                                                     ΔE (kcal/mol)
1          C1-C2-Si4-C5 121°; C2-Si4-C5-C6 -58°; Si4-C5-C6-C7 90°    0.00
2          C1-C2-Si4-C5 99°; C2-Si4-C5-C6 -55°; Si4-C5-C6-C7 -76°    0.30
3          C1-C2-Si4-C5 -172°; C2-Si4-C5-C6 -178°; Si4-C5-C6-C7 94°  1.08
4          C1-C2-Si4-C5 168°; C2-Si4-C5-C6 175°; Si4-C5-C6-C7 85°    1.15
5          C1-C2-Si4-C5 52°; C2-Si4-C5-C6 62°; Si4-C5-C6-C7 80°      1.89